Computed positions (Å) and forces (eV/Å, ±0.009), distorted molecules. Atoms in the order of the SMILES, hydrogens last

C=CC[C@@H]1C=C[C@H](C=C)C=C1

Energy above the relaxed shape: 2.025 eV

25
positions, forces
C -3.548 1.444 -0.929 5.335 0.756 0.646
C -2.308 1.930 -1.287 -1.436 -3.120 6.807
C -1.116 1.838 -0.287 -1.919 -0.958 1.142
C -0.005 1.024 -0.822 3.062 3.095 -4.086
C -0.232 -0.347 -1.181 -2.728 -1.733 -0.299
C 0.391 -1.337 -0.555 -1.740 -3.753 -3.457
C 1.596 -1.252 0.195 -0.902 0.851 5.774
C 1.313 -1.899 1.659 -0.047 -0.292 -0.691
C 1.987 -2.942 2.179 -0.089 1.292 -0.794
C 1.943 0.174 0.513 0.529 0.600 -0.936
C 1.246 1.191 -0.039 1.250 0.225 1.603
H -3.679 0.911 -0.012 -0.160 -0.197 0.254
H -4.272 1.608 -1.585 -3.421 0.359 -2.367
H -2.095 2.509 -2.049 0.492 2.481 -4.104
H -1.343 1.234 0.640 -0.704 0.904 -0.601
H -0.778 2.824 0.078 -0.093 -0.335 -0.504
H 0.265 1.543 -1.878 -0.422 -0.731 1.721
H -1.103 -0.640 -1.867 1.339 0.759 1.091
H 0.061 -2.417 -0.929 0.824 2.185 1.086
H 2.395 -1.812 -0.143 1.663 -1.043 -1.172
H 0.477 -1.498 2.245 0.228 0.184 -0.502
H 2.827 -3.276 1.572 -0.075 -0.559 0.590
H 1.740 -3.297 3.180 0.341 -0.187 -0.424
H 2.848 0.360 1.123 -0.699 -0.082 -0.471
H 1.619 2.214 0.196 -0.630 -0.702 -0.306

CCCCCCc1ccccc1

Energy above the relaxed shape: 3.064 eV

30
positions, forces
C -0.490 1.086 4.414 -1.606 -1.650 1.530
C -0.559 1.180 2.970 -4.134 0.790 -2.288
C -0.659 -0.148 2.231 2.314 0.718 -1.241
C -0.898 0.068 0.597 6.967 -4.850 4.800
C -0.892 -1.338 0.015 0.618 -0.485 1.380
C -1.151 -1.237 -1.438 1.597 -3.502 -3.257
C 0.130 -0.716 -2.171 -1.750 4.259 0.098
C 0.023 0.658 -2.683 -1.084 -1.201 0.308
C 1.065 1.270 -3.356 2.179 -2.576 2.573
C 2.335 0.602 -3.253 -1.575 1.061 -2.531
C 2.367 -0.723 -2.897 5.438 0.340 -1.024
C 1.403 -1.285 -2.215 -5.430 -5.640 2.302
H -0.520 1.989 4.943 -0.261 1.597 0.457
H 0.408 0.647 4.718 1.495 -1.027 0.508
H -1.327 0.450 4.825 0.818 0.560 -0.403
H -1.556 1.738 2.678 1.547 -0.785 0.606
H 0.158 1.817 2.558 1.560 0.774 -0.629
H 0.366 -0.692 2.474 -2.111 0.557 -0.907
H -1.478 -0.691 2.646 -0.481 -0.701 0.245
H 0.022 0.562 0.324 0.012 0.489 -0.536
H -1.672 0.623 0.475 -5.180 3.302 -1.089
H 0.080 -1.942 0.326 -1.726 1.507 -0.975
H -1.679 -1.896 0.504 -0.407 -0.242 0.075
H -2.136 -0.792 -1.702 1.097 0.394 0.165
H -1.233 -2.304 -1.948 -0.122 1.567 1.262
H -0.917 1.239 -2.525 0.665 -0.824 -0.290
H 1.073 2.263 -3.629 -0.376 1.936 -0.804
H 3.162 1.039 -3.795 0.185 -0.019 0.243
H 3.320 -1.308 -3.070 -1.088 0.858 0.338
H 1.353 -2.441 -1.844 0.841 2.792 -0.916

COC(=O)C(=O)CC(=O)c1ccccc1

Energy above the relaxed shape: 6.919 eV

25
positions, forces
C -3.153 2.716 2.573 17.239 1.012 -12.613
O -3.133 2.125 1.234 -0.478 -0.260 0.912
C -2.404 1.031 1.168 -3.485 0.644 -6.810
O -1.840 0.422 1.934 4.092 -2.817 7.312
C -2.466 0.247 -0.208 6.386 2.068 5.086
O -3.267 0.494 -0.947 -7.066 0.954 -6.399
C -1.215 -0.532 -0.523 -7.562 -7.577 -0.157
C -0.061 0.100 -0.634 6.528 4.978 1.257
O 0.061 1.311 -0.449 -0.871 0.197 -0.335
C 1.186 -0.650 -0.753 1.532 3.889 -1.250
C 1.233 -1.923 -1.052 0.305 -6.733 0.565
C 2.448 -2.588 -1.122 2.281 -1.021 -0.754
C 3.736 -1.855 -1.115 -0.120 -7.077 -0.420
C 3.765 -0.571 -0.923 -4.352 4.377 -0.437
C 2.386 0.046 -0.867 2.831 2.168 1.848
H -3.441 2.238 3.195 -5.824 -11.286 13.265
H -3.640 3.433 2.462 -7.275 11.461 -1.697
H -1.938 3.015 2.676 -3.492 -0.582 0.554
H -1.448 -1.139 -1.506 0.367 1.151 1.575
H -1.183 -1.403 0.248 0.358 1.379 -1.082
H 0.380 -2.618 -0.944 0.198 0.730 -0.439
H 2.505 -3.737 -1.240 -0.238 2.166 0.159
H 4.686 -2.519 -1.222 -1.735 1.391 0.193
H 4.629 0.041 -1.028 0.390 0.401 0.297
H 2.347 1.162 -0.638 -0.005 -1.614 -0.629

C#CC[C@H]1CC[C@H]1c1ccc([N+](=O)[O-])cc1

Energy above the relaxed shape: 0.419 eV

29
positions, forces
C 3.345 -1.595 -0.314 -3.330 3.169 -2.532
C 2.556 -0.854 -0.923 2.000 -2.131 1.533
C 1.639 0.050 -1.624 0.466 0.016 0.546
C 1.493 1.351 -0.870 -0.799 0.525 -0.352
C 0.501 2.430 -1.473 1.258 -0.618 1.676
C 0.118 2.749 -0.007 0.017 -0.552 -0.043
C 0.690 1.388 0.496 -0.265 0.851 -1.585
C -0.289 0.310 0.667 -1.414 -1.572 0.238
C 0.056 -0.831 1.428 0.189 0.666 -0.738
C -0.784 -1.915 1.560 -0.015 -0.626 0.688
C -2.032 -1.856 0.980 -1.097 -0.094 -1.218
N -2.958 -3.008 1.102 -0.003 -0.533 0.189
O -4.045 -2.944 0.497 1.335 -0.290 0.901
O -2.562 -3.962 1.799 -0.850 1.023 -0.917
C -2.449 -0.801 0.153 2.475 0.556 1.890
C -1.574 0.302 0.073 -0.140 0.285 -0.659
H 3.997 -2.216 0.166 1.208 -1.147 0.905
H 0.660 -0.392 -1.712 -0.323 -0.384 -0.156
H 2.031 0.233 -2.619 -0.021 0.095 -0.226
H 2.462 1.799 -0.698 0.230 0.128 0.026
H 0.975 3.215 -2.037 -0.109 0.196 -0.338
H -0.304 1.949 -1.985 -0.449 -0.164 -0.539
H 0.714 3.521 0.421 0.453 0.750 0.078
H -0.914 2.974 0.198 -0.414 -0.018 0.138
H 1.319 1.436 1.348 0.577 0.111 0.804
H 1.048 -0.874 1.829 0.304 -0.049 0.299
H -0.500 -2.808 2.131 -0.144 0.544 -0.314
H -3.404 -0.776 -0.254 -1.367 -0.076 -0.735
H -1.900 1.177 -0.521 0.230 -0.661 0.443

CN(C)C/C(O)=C\[C@H]1CO1

Energy above the relaxed shape: 8.290 eV

23
positions, forces
C 2.520 -1.128 -0.911 1.240 -8.311 -4.951
N 1.581 -1.076 0.074 -1.328 0.437 -3.577
C 2.032 -0.026 0.776 7.432 4.697 -1.535
C 0.369 -0.655 -0.646 3.380 11.123 10.083
C -0.579 -0.672 0.625 -5.631 13.645 -8.298
O -0.360 -1.694 1.100 -5.984 -10.670 8.492
C -1.775 0.168 0.809 4.191 -3.626 -0.284
C -2.044 1.148 -0.192 -3.058 3.205 0.667
C -3.429 1.976 -0.179 1.319 -6.579 4.815
O -2.387 2.560 0.511 0.484 -0.328 -1.273
H 2.737 -0.500 -1.699 -0.264 2.988 -0.862
H 3.422 -1.578 -0.630 1.615 -0.084 1.101
H 2.192 -2.088 -1.640 0.499 1.912 1.434
H 2.468 1.090 0.169 -2.040 -2.747 0.727
H 3.078 -0.184 1.102 -0.625 -0.670 0.513
H 1.520 0.309 1.514 -3.667 1.989 4.789
H 0.491 0.425 -1.076 0.099 -1.852 0.659
H -0.025 -1.168 -1.252 -4.559 -8.001 -8.413
H 0.427 -2.039 1.222 6.217 -2.109 0.153
H -2.392 -0.092 1.676 -0.031 0.480 -0.548
H -1.506 1.225 -1.144 0.045 0.180 0.838
H -4.224 1.247 0.473 1.785 2.565 -1.575
H -3.744 2.217 -1.100 -1.117 1.758 -2.954

COC(=O)/C=C(/C)CCO

Energy above the relaxed shape: 0.228 eV

22
positions, forces
C 2.871 -1.850 -1.617 0.010 -0.026 -0.006
O 2.482 -0.985 -0.544 -0.039 0.011 -0.021
C 1.179 -0.669 -0.527 0.077 0.037 0.092
O 0.402 -1.083 -1.364 -0.133 -0.060 -0.028
C 0.872 0.195 0.622 -0.019 -0.006 -0.018
C -0.237 0.940 0.755 -0.015 0.003 -0.019
C -0.441 1.760 1.991 -0.002 -0.010 0.030
C -1.339 1.024 -0.262 0.118 -0.157 -0.004
C -2.486 0.053 0.027 -0.795 0.792 0.498
O -2.140 -1.282 0.132 3.285 -1.088 -2.695
H 2.295 -2.771 -1.587 0.009 0.009 0.001
H 3.925 -2.049 -1.461 -0.008 0.010 0.002
H 2.710 -1.360 -2.574 -0.002 0.000 0.006
H 1.632 0.220 1.390 0.017 -0.003 0.011
H -0.500 2.819 1.737 0.002 0.002 -0.007
H -1.387 1.492 2.464 0.001 0.000 -0.010
H 0.360 1.614 2.712 -0.001 0.003 -0.004
H -1.749 2.037 -0.251 -0.030 -0.028 0.000
H -0.958 0.825 -1.262 0.013 0.010 -0.004
H -3.256 0.202 -0.736 -0.004 0.081 -0.051
H -2.937 0.273 0.996 -0.129 0.403 -0.019
H -1.362 -1.397 -0.579 -2.355 0.016 2.244

CC(=O)C[C@H]1C=CCC[C@H]1C

Energy above the relaxed shape: 0.633 eV

27
positions, forces
C -0.739 1.380 3.327 -0.947 0.404 -1.243
C -1.266 0.815 2.016 -1.982 0.211 -0.648
O -2.442 0.994 1.649 2.171 -0.200 0.836
C -0.307 -0.031 1.183 -0.903 0.383 0.512
C -0.761 -0.173 -0.281 -0.694 -2.565 1.559
C -0.836 1.120 -0.930 3.422 0.714 -3.510
C 0.097 1.480 -1.917 -3.215 1.227 2.396
C 1.225 0.647 -2.341 0.376 0.991 -0.106
C 1.422 -0.509 -1.445 2.036 -1.884 1.829
C 0.134 -1.217 -1.029 -0.103 2.165 -0.430
C 0.380 -2.504 -0.299 -1.317 -0.664 -2.083
H -0.213 0.631 3.846 0.750 -0.941 0.734
H -0.056 2.190 3.108 0.207 0.214 -0.055
H -1.564 1.746 3.916 -0.181 0.114 0.147
H 0.666 0.432 1.273 0.452 -0.042 -0.086
H -0.289 -0.991 1.723 0.159 0.108 -0.279
H -1.802 -0.600 -0.224 0.847 0.320 -0.044
H -1.609 1.787 -0.701 -0.972 0.794 0.403
H -0.071 2.496 -2.342 0.396 -0.926 0.076
H 1.031 0.344 -3.341 -0.116 -0.535 -1.081
H 2.123 1.264 -2.410 0.081 -0.051 0.085
H 1.993 -0.206 -0.495 -0.764 -0.208 -1.183
H 2.089 -1.287 -1.908 -0.449 0.734 0.207
H -0.391 -1.353 -1.968 -0.272 -0.611 -0.220
H 0.996 -2.389 0.530 1.119 0.155 1.451
H 0.805 -3.246 -0.994 0.094 0.302 0.334
H -0.581 -2.910 -0.009 -0.194 -0.208 0.398